Tautomeric equilibria, calculated (gas phase, 298.15 K, machine-learned potential, ±0.5 kcal/mol)

| tautomer A | tautomer B | ΔH (A to B) (kcal/mol) | ΔG (A to B) (kcal/mol) | B at equilibrium (%) |
| --- | --- | --- | --- | --- |
| C=Cc1cc(=S)cc(CO)[nH]1 | C=Cc1cc(S)cc(CO)n1 | -6.9 | -7.2 | >99 |
| C=CC1=NC(CO)=CC(=S)C1 | C=Cc1cc(S)cc(CO)n1 | -22.9 | -22.9 | >99 |